Tautomeric equilibria, computed (gas phase, 298.15 K, ±1.9 kJ/mol):

{"tautomer_a": "c1coc(-c2cc[nH]n2)c1", "tautomer_b": "c1coc(-c2ccn[nH]2)c1", "delta_h_a_to_b_kj_per_mol": 0, "delta_g_a_to_b_kj_per_mol": 0, "b_at_equilibrium": 53}
{"tautomer_a": "COCC1NC(=O)NC1=O", "tautomer_b": "COCC1NC(O)=NC1=O", "delta_h_a_to_b_kj_per_mol": 73, "delta_g_a_to_b_kj_per_mol": 74, "b_at_equilibrium": "<1"}
{"tautomer_a": "COCC1NC(=O)NC1=O", "tautomer_b": "COCC1N=C(O)N=C1O", "delta_h_a_to_b_kj_per_mol": 116, "delta_g_a_to_b_kj_per_mol": 119, "b_at_equilibrium": "<1"}
{"tautomer_a": "COCC1NC(=O)NC1=O", "tautomer_b": "COCc1[nH]c(O)nc1O", "delta_h_a_to_b_kj_per_mol": 111, "delta_g_a_to_b_kj_per_mol": 110, "b_at_equilibrium": "<1"}
{"tautomer_a": "COCC1NC(=O)NC1=O", "tautomer_b": "COCc1nc(O)[nH]c1O", "delta_h_a_to_b_kj_per_mol": 120, "delta_g_a_to_b_kj_per_mol": 120, "b_at_equilibrium": "<1"}
{"tautomer_a": "Cc1ccc(C2CNC2=O)cc1", "tautomer_b": "Cc1ccc(C2=C(O)NC2)cc1", "delta_h_a_to_b_kj_per_mol": 109, "delta_g_a_to_b_kj_per_mol": 109, "b_at_equilibrium": "<1"}
{"tautomer_a": "Cc1ccc(C2CNC2=O)cc1", "tautomer_b": "Cc1ccc(C2CN=C2O)cc1", "delta_h_a_to_b_kj_per_mol": 64, "delta_g_a_to_b_kj_per_mol": 65, "b_at_equilibrium": "<1"}
{"tautomer_a": "C#Cc1cc(C(N)=O)c(C(C)(C)C)o1", "tautomer_b": "C#Cc1cc(C(=N)O)c(C(C)(C)C)o1", "delta_h_a_to_b_kj_per_mol": 54, "delta_g_a_to_b_kj_per_mol": 55, "b_at_equilibrium": "<1"}
{"tautomer_a": "CC(=O)NCC(N)(O)S", "tautomer_b": "C=C(O)NCC(N)(O)S", "delta_h_a_to_b_kj_per_mol": 112, "delta_g_a_to_b_kj_per_mol": 114, "b_at_equilibrium": "<1"}
{"tautomer_a": "CC(=O)NCC(N)(O)S", "tautomer_b": "CC(O)=NCC(N)(O)S", "delta_h_a_to_b_kj_per_mol": 57, "delta_g_a_to_b_kj_per_mol": 57, "b_at_equilibrium": "<1"}